Electron affinities of radicals, computed (gas phase, 298.15 K, ±2 kJ/mol)

| radical | anion | electron affinity (kJ/mol) |
| --- | --- | --- |
| CC(=O)C1CCN([NH])C(=O)C1 | CC(=O)C1CCN([NH-])C(=O)C1 | 103.8 |
| C=CN1CCC[CH]C1=O | C=CN1CCC[CH-]C1=O | 164.1 |
| C=CN1CCC(N(C)C)[CH]C1=O | C=CN1CCC(N(C)C)[CH-]C1=O | 181.7 |
| CC(=O)C1[CH]C(=O)N(Cc2ccccc2)CC1 | CC(=O)C1[CH-]C(=O)N(Cc2ccccc2)CC1 | 183.8 |
| CC(=O)[C]1CCN(Cc2ccccc2)C(=O)C1 | CC(=O)[C-]1CCN(Cc2ccccc2)C(=O)C1 | 186.0 |
| CC(=O)[C]1CCN(N)C(=O)C1 | CC(=O)[C-]1CCN(N)C(=O)C1 | 186.6 |
| C=CN1CCC(c2ccccc2)[CH]C1=O | C=CN1CCC(c2ccccc2)[CH-]C1=O | 186.9 |
| CC(=O)C1[CH]C(=O)N(N)CC1 | CC(=O)C1[CH-]C(=O)N(N)CC1 | 187.6 |
| CC(=O)[C]1CCN(C(N)=O)C(=O)C1 | CC(=O)[C-]1CCN(C(N)=O)C(=O)C1 | 193.3 |
| C=CN1CCC(SC)[CH]C1=O | C=CN1CCC(SC)[CH-]C1=O | 203.4 |
| CC(=O)[C]1CCN(Br)C(=O)C1 | CC(=O)[C-]1CCN(Br)C(=O)C1 | 205.3 |
| CC(=O)[C]1CCN(F)C(=O)C1 | CC(=O)[C-]1CCN(F)C(=O)C1 | 211.6 |
| CC(=O)C1[CH]C(=O)N(Br)CC1 | CC(=O)C1[CH-]C(=O)N(Br)CC1 | 212.1 |
| CC(=O)C1[CH]C(=O)N(F)CC1 | CC(=O)C1[CH-]C(=O)N(F)CC1 | 213.9 |
| CC(=O)[C]1CCN(C(=O)O)C(=O)C1 | CC(=O)[C-]1CCN(C(=O)O)C(=O)C1 | 220.1 |
| [CH2]C(=O)C1CCN(Cc2ccccc2)C(=O)C1 | [CH2-]C(=O)C1CCN(Cc2ccccc2)C(=O)C1 | 222.3 |
| [CH2]C(=O)C1CCN(N)C(=O)C1 | [CH2-]C(=O)C1CCN(N)C(=O)C1 | 222.6 |
| CC(=O)[C]1CCN(C#N)C(=O)C1 | CC(=O)[C-]1CCN(C#N)C(=O)C1 | 231.6 |
| CC(=O)C1[CH]C(=O)N(C(N)=O)CC1 | CC(=O)C1[CH-]C(=O)N(C(N)=O)CC1 | 231.6 |
| [CH2]C(=O)C1CCN(Br)C(=O)C1 | [CH2-]C(=O)C1CCN(Br)C(=O)C1 | 234.1 |
| [CH2]C(=O)C1CCN(C(N)=O)C(=O)C1 | [CH2-]C(=O)C1CCN(C(N)=O)C(=O)C1 | 238.1 |
| [CH2]C(=O)C1CCN(F)C(=O)C1 | [CH2-]C(=O)C1CCN(F)C(=O)C1 | 239.4 |
| CC(=O)C1[CH]C(=O)N(C#N)CC1 | CC(=O)C1[CH-]C(=O)N(C#N)CC1 | 245.5 |
| [CH2]C(=O)C1CCN(C(=O)O)C(=O)C1 | [CH2-]C(=O)C1CCN(C(=O)O)C(=O)C1 | 254.3 |
| [CH2]C(=O)C1CCN(C#N)C(=O)C1 | [CH2-]C(=O)C1CCN(C#N)C(=O)C1 | 256.9 |
| CC(=O)C1[CH]C(=O)N(C(=O)O)CC1 | CC(=O)C1[CH-]C(=O)N(C(=O)O)CC1 | 277.7 |
| CC(=O)C1CCN(C([NH])=O)C(=O)C1 | CC(=O)C1CCN(C([NH-])=O)C(=O)C1 | 299.7 |
| CC(=O)C1CCN(C([O])=O)C(=O)C1 | CC(=O)C1CCN(C(=O)[O-])C(=O)C1 | 354.3 |